# Vibrations (computed, isolated molecules, harmonic)

## CC(=O)C/C=C/C=C\C(=O)O, C8H10O3

Vibrational wavenumbers, cm⁻¹: 28, 37, 48, 87, 120, 128, 163, 231, 278, 296, 388, 408, 467, 468, 563, 600, 616, 712, 743, 796, 839, 847, 888, 901, 967, 994, 1033, 1041, 1104, 1134, 1168, 1186, 1217, 1256, 1297, 1327, 1336, 1366, 1399, 1450, 1470, 1475, 1486, 1654, 1698, 1779, 1787, 3008, 3043, 3081, 3114, 3153, 3164, 3168, 3209, 3211, 3778
Zero-point energy: 437.9 kJ/mol
Entropy at 298.15 K (vibrations below 60 cm^-1 counted as 60): 459.2 J/(mol K)
Rotational constants (GHz): 3.251, 0.352, 0.330

## CC(=O)C/C=C\C=C/C(=O)O, C8H10O3

Vibrational wavenumbers, cm⁻¹: 28, 42, 46, 66, 113, 143, 163, 222, 302, 335, 377, 447, 498, 523, 578, 606, 628, 709, 748, 785, 834, 850, 879, 887, 972, 1007, 1032, 1033, 1051, 1116, 1162, 1191, 1242, 1262, 1287, 1303, 1338, 1395, 1398, 1471, 1482, 1485, 1495, 1635, 1685, 1773, 1789, 3043, 3063, 3114, 3124, 3166, 3170, 3172, 3211, 3224, 3776
Zero-point energy: 439.5 kJ/mol
Entropy at 298.15 K (vibrations below 60 cm^-1 counted as 60): 457.4 J/(mol K)
Rotational constants (GHz): 2.552, 0.453, 0.422

## CC(=O)C/C=C\C=C\C(=O)O, C8H10O3

Vibrational wavenumbers, cm⁻¹: 23, 39, 45, 98, 114, 142, 176, 216, 235, 347, 376, 433, 452, 529, 589, 613, 621, 653, 724, 781, 834, 891, 911, 940, 972, 989, 1027, 1037, 1051, 1128, 1160, 1194, 1247, 1268, 1283, 1301, 1326, 1386, 1396, 1443, 1471, 1485, 1489, 1653, 1693, 1778, 1794, 3042, 3071, 3112, 3130, 3158, 3166, 3177, 3183, 3201, 3775
Zero-point energy: 438.8 kJ/mol
Entropy at 298.15 K (vibrations below 60 cm^-1 counted as 60): 457.0 J/(mol K)
Rotational constants (GHz): 2.590, 0.409, 0.374

## CC(=O)C/C=C/C=C/C(C)(C)C, C11H18O

Vibrational wavenumbers, cm⁻¹: 26, 35, 49, 75, 100, 130, 160, 207, 234, 237, 277, 290, 305, 320, 350, 358, 385, 423, 472, 478, 529, 572, 611, 777, 786, 838, 887, 900, 944, 946, 959, 962, 968, 985, 1021, 1042, 1050, 1051, 1096, 1152, 1175, 1229, 1244, 1261, 1275, 1303, 1315, 1326, 1336, 1367, 1394, 1397, 1402, 1427, 1470, 1479, 1486, 1486, 1491, 1494, 1510, 1510, 1526, 1669, 1711, 1776, 3024, 3026, 3032, 3042, 3049, 3100, 3103, 3108, 3108, 3111, 3111, 3111, 3113, 3114, 3134, 3150, 3164, 3165
Zero-point energy: 692.7 kJ/mol
Entropy at 298.15 K (vibrations below 60 cm^-1 counted as 60): 504.7 J/(mol K)
Rotational constants (GHz): 2.358, 0.272, 0.268

## CC(=O)C/C=C\C=C\C(C)(C)C, C11H18O

Vibrational wavenumbers, cm⁻¹: 26, 33, 46, 93, 107, 141, 162, 202, 226, 236, 284, 306, 318, 337, 339, 377, 402, 425, 501, 521, 529, 600, 618, 749, 780, 827, 872, 908, 943, 946, 954, 962, 966, 978, 1016, 1034, 1046, 1050, 1057, 1133, 1178, 1224, 1243, 1259, 1279, 1295, 1309, 1320, 1342, 1393, 1397, 1401, 1425, 1437, 1471, 1485, 1486, 1489, 1491, 1494, 1510, 1510, 1525, 1655, 1704, 1775, 3024, 3026, 3030, 3040, 3066, 3101, 3103, 3105, 3108, 3110, 3111, 3112, 3114, 3125, 3149, 3163, 3176, 3180
Zero-point energy: 693.8 kJ/mol
Entropy at 298.15 K (vibrations below 60 cm^-1 counted as 60): 498.6 J/(mol K)
Rotational constants (GHz): 1.933, 0.355, 0.331

## CC(=O)C/C=C/C=C/CC(=O)O, C9H12O3

Vibrational wavenumbers, cm⁻¹: 23, 31, 35, 66, 66, 114, 131, 146, 204, 274, 286, 343, 371, 397, 471, 520, 544, 555, 608, 638, 659, 776, 816, 873, 892, 905, 953, 964, 982, 1018, 1042, 1086, 1117, 1149, 1156, 1186, 1220, 1260, 1276, 1295, 1311, 1326, 1332, 1367, 1394, 1421, 1457, 1470, 1480, 1486, 1675, 1719, 1776, 1821, 3035, 3043, 3051, 3101, 3113, 3114, 3138, 3144, 3151, 3166, 3169, 3771
Zero-point energy: 511.3 kJ/mol
Entropy at 298.15 K (vibrations below 60 cm^-1 counted as 60): 494.1 J/(mol K)
Rotational constants (GHz): 2.506, 0.248, 0.238